Geometry and vibrations (calculated, isolated molecules, Å, at the energy minimum)

C=CC[C@H](C=C)OC/C=C/[S@@](C)=O, C10H16O2S

29
C10H16O2S
C -3.443 -1.549 -2.806
C -3.125 -0.692 -1.837
C -1.727 -0.244 -1.544
C -1.259 -0.641 -0.148
C -2.080 0.001 0.929
C -2.812 -0.673 1.813
O 0.100 -0.225 -0.065
C 0.765 -0.736 1.067
C 2.182 -0.278 1.075
C 2.726 0.484 0.133
S 4.444 0.902 0.255
C 4.193 2.679 0.379
O 4.919 0.442 1.581
H -2.685 -1.972 -3.453
H -4.467 -1.845 -2.981
H -3.909 -0.291 -1.206
H -1.653 0.844 -1.620
H -1.035 -0.673 -2.268
H -1.313 -1.732 -0.044
H -2.051 1.086 0.951
H -3.402 -0.166 2.563
H -2.843 -1.755 1.802
H 0.273 -0.413 1.991
H 0.736 -1.834 1.058
H 2.802 -0.586 1.912
H 2.197 0.821 -0.748
H 5.176 3.133 0.469
H 3.593 2.877 1.264
H 3.696 3.034 -0.522

Harmonic vibrations (cm^-1): 20, 35, 56, 68, 77, 85, 119, 140, 163, 185, 229, 243, 263, 305, 330, 358, 367, 388, 434, 477, 525, 606, 634, 694, 735, 764, 796, 851, 940, 942, 950, 952, 954, 974, 976, 980, 1022, 1023, 1046, 1055, 1093, 1118, 1132, 1164, 1195, 1205, 1258, 1268, 1299, 1307, 1313, 1327, 1329, 1352, 1364, 1427, 1454, 1458, 1467, 1472, 1491, 1509, 1690, 1693, 1694, 2977, 2992, 3018, 3033, 3043, 3095, 3140, 3143, 3150, 3151, 3159, 3160, 3160, 3198, 3237, 3237
Zero-point energy: 151.2 kcal/mol
Entropy at 298.15 K (vibrations below 60 cm^-1 counted as 60): 534.8 J/(mol K)
Rotational constants (GHz): 1.462, 0.235, 0.218

C=CC[C@H](C=C)OC/C=C\[S@](C)=O, C10H16O2S

29
C10H16O2S
C 3.335 -1.226 -1.674
C 2.790 -0.403 -0.781
C 2.358 -0.808 0.593
C 0.864 -0.594 0.817
C 0.499 -0.747 2.266
C -0.205 -1.760 2.765
O 0.177 -1.526 -0.004
C -1.128 -1.092 -0.352
C -1.045 -0.093 -1.468
C -1.369 1.200 -1.396
S -1.891 1.990 0.107
C -3.317 2.814 -0.606
O -0.885 3.047 0.375
H 3.633 -0.877 -2.652
H 3.498 -2.271 -1.444
H 2.632 0.638 -1.044
H 2.896 -0.218 1.339
H 2.585 -1.860 0.776
H 0.618 0.430 0.502
H 0.863 0.038 2.920
H -0.421 -1.821 3.821
H -0.571 -2.549 2.124
H -1.663 -1.980 -0.689
H -1.648 -0.685 0.517
H -0.624 -0.468 -2.394
H -1.213 1.883 -2.224
H -4.040 2.068 -0.932
H -3.742 3.439 0.176
H -2.983 3.432 -1.438

Harmonic vibrations (cm^-1): 18, 20, 36, 54, 79, 82, 118, 148, 182, 221, 224, 258, 283, 300, 350, 360, 366, 408, 463, 505, 554, 598, 653, 681, 698, 742, 778, 859, 931, 934, 944, 949, 952, 971, 974, 998, 1008, 1020, 1024, 1063, 1077, 1087, 1106, 1149, 1166, 1226, 1259, 1288, 1308, 1320, 1329, 1331, 1356, 1379, 1394, 1415, 1444, 1453, 1455, 1473, 1478, 1510, 1668, 1691, 1698, 2989, 3036, 3042, 3048, 3090, 3103, 3137, 3145, 3147, 3149, 3150, 3156, 3161, 3167, 3235, 3246
Zero-point energy: 151.3 kcal/mol
Entropy at 298.15 K (vibrations below 60 cm^-1 counted as 60): 528.8 J/(mol K)
Rotational constants (GHz): 0.950, 0.411, 0.361

C=CC[C@H](C=C)OC/C=C\[S@@](C)=O, C10H16O2S

29
C10H16O2S
C -3.668 -1.331 0.761
C -2.514 -1.142 1.400
C -1.332 -2.049 1.277
C -0.107 -1.343 0.713
C 1.043 -2.283 0.523
C 1.742 -2.378 -0.607
O 0.250 -0.325 1.654
C 0.993 0.726 1.053
C 0.037 1.734 0.482
C -0.050 2.220 -0.759
S 0.871 1.745 -2.197
C 1.727 3.316 -2.391
O 1.902 0.739 -1.855
H -3.816 -2.184 0.110
H -4.495 -0.644 0.874
H -2.392 -0.280 2.044
H -1.057 -2.444 2.259
H -1.574 -2.897 0.635
H -0.363 -0.878 -0.246
H 1.305 -2.883 1.388
H 2.574 -3.063 -0.694
H 1.514 -1.756 -1.462
H 1.690 0.350 0.308
H 1.558 1.198 1.857
H -0.697 2.096 1.195
H -0.827 2.934 -1.014
H 0.998 4.115 -2.511
H 2.347 3.477 -1.512
H 2.340 3.228 -3.285

Harmonic vibrations (cm^-1): 17, 29, 49, 66, 78, 89, 110, 162, 199, 207, 226, 254, 303, 310, 324, 365, 401, 402, 442, 475, 532, 625, 666, 681, 697, 703, 734, 834, 933, 941, 948, 958, 962, 963, 978, 991, 1006, 1015, 1029, 1063, 1082, 1110, 1125, 1162, 1175, 1241, 1267, 1288, 1310, 1315, 1323, 1330, 1356, 1368, 1386, 1409, 1454, 1456, 1471, 1471, 1479, 1514, 1670, 1690, 1694, 3008, 3031, 3046, 3060, 3088, 3128, 3140, 3140, 3140, 3152, 3154, 3158, 3161, 3168, 3232, 3238
Zero-point energy: 151.5 kcal/mol
Entropy at 298.15 K (vibrations below 60 cm^-1 counted as 60): 527.3 J/(mol K)
Rotational constants (GHz): 0.986, 0.402, 0.345

C=CC[C@H](C=C)OC/C=C/SC, C10H16OS

28
C10H16OS
C 0.470 -1.285 4.033
C -0.167 -1.292 2.865
C 0.332 -1.976 1.632
C 0.481 -1.022 0.453
C 0.870 -1.750 -0.798
C 0.116 -1.789 -1.895
O 1.480 -0.081 0.826
C 1.620 1.001 -0.084
C 0.406 1.874 -0.126
C -0.252 2.129 -1.259
S -1.580 3.259 -1.379
C -2.475 2.519 -2.757
H 0.059 -0.780 4.895
H 1.423 -1.782 4.153
H -1.118 -0.775 2.776
H 1.297 -2.448 1.826
H -0.368 -2.760 1.332
H -0.471 -0.505 0.282
H 1.825 -2.264 -0.768
H -0.833 -1.269 -1.935
H 0.416 -2.344 -2.772
H 2.481 1.558 0.281
H 1.847 0.637 -1.090
H 0.072 2.306 0.812
H 0.067 1.673 -2.192
H -3.283 3.200 -3.011
H -2.893 1.555 -2.479
H -1.820 2.411 -3.619

Harmonic vibrations (cm^-1): 15, 30, 48, 61, 76, 85, 121, 141, 152, 183, 218, 253, 283, 322, 374, 387, 414, 448, 500, 558, 637, 701, 738, 787, 833, 857, 927, 933, 945, 949, 966, 978, 995, 997, 1014, 1023, 1043, 1066, 1100, 1138, 1140, 1191, 1242, 1261, 1295, 1307, 1309, 1321, 1327, 1359, 1362, 1381, 1399, 1456, 1464, 1477, 1478, 1491, 1497, 1665, 1689, 1699, 3000, 3019, 3033, 3048, 3085, 3092, 3132, 3136, 3138, 3138, 3148, 3151, 3152, 3160, 3232, 3237
Zero-point energy: 148.7 kcal/mol
Entropy at 298.15 K (vibrations below 60 cm^-1 counted as 60): 522.3 J/(mol K)
Rotational constants (GHz): 1.117, 0.372, 0.333

C=CC[C@H](C=C)OC/C=C\SC, C10H16OS

28
C10H16OS
C -1.367 -3.450 -1.340
C -1.211 -2.853 -0.160
C 0.118 -2.580 0.472
C 0.364 -1.093 0.688
C 1.727 -0.828 1.251
C 2.601 0.015 0.704
O -0.641 -0.644 1.598
C -0.805 0.766 1.587
C -1.506 1.224 0.348
C -1.098 2.215 -0.452
S 0.311 3.214 -0.161
C 0.581 3.826 -1.835
H -0.515 -3.792 -1.914
H -2.347 -3.617 -1.761
H -2.080 -2.520 0.393
H 0.178 -3.069 1.448
H 0.919 -2.982 -0.151
H 0.255 -0.563 -0.266
H 1.970 -1.356 2.167
H 3.573 0.186 1.144
H 2.356 0.564 -0.196
H 0.163 1.268 1.692
H -1.401 0.995 2.470
H -2.417 0.698 0.089
H -1.675 2.485 -1.328
H 1.409 4.527 -1.781
H 0.840 3.015 -2.510
H -0.302 4.348 -2.196

Harmonic vibrations (cm^-1): 11, 31, 44, 59, 75, 95, 102, 149, 170, 203, 237, 263, 283, 337, 373, 401, 444, 480, 524, 596, 665, 702, 714, 737, 772, 834, 932, 939, 949, 955, 958, 977, 978, 997, 1015, 1018, 1030, 1070, 1086, 1121, 1161, 1173, 1226, 1264, 1293, 1310, 1316, 1321, 1347, 1360, 1367, 1384, 1410, 1456, 1466, 1478, 1479, 1492, 1497, 1657, 1690, 1694, 3007, 3020, 3031, 3049, 3088, 3089, 3138, 3139, 3141, 3151, 3151, 3154, 3171, 3175, 3233, 3234
Zero-point energy: 148.9 kcal/mol
Entropy at 298.15 K (vibrations below 60 cm^-1 counted as 60): 517.6 J/(mol K)
Rotational constants (GHz): 1.125, 0.413, 0.376

C=CC[C@H](C=C)OC/C=C/c1ccc(C#N)cc1, C16H17NO

35
C16H17NO
C -3.450 -0.218 0.886
C -2.788 -0.519 -0.229
C -2.525 -1.912 -0.707
C -1.040 -2.249 -0.780
C -0.809 -3.556 -1.475
C -0.068 -3.689 -2.574
O -0.568 -2.314 0.566
C 0.839 -2.281 0.665
C 1.410 -0.894 0.616
C 0.666 0.211 0.714
C 1.157 1.592 0.679
C 0.283 2.623 1.035
C 0.691 3.949 1.024
C 1.995 4.265 0.644
C 2.427 5.632 0.622
N 2.778 6.735 0.604
C 2.880 3.247 0.276
C 2.461 1.929 0.293
H -3.840 -0.994 1.531
H -3.620 0.808 1.182
H -2.402 0.283 -0.850
H -2.942 -2.043 -1.708
H -3.009 -2.635 -0.048
H -0.508 -1.454 -1.318
H -1.288 -4.419 -1.025
H 0.418 -2.833 -3.024
H 0.066 -4.646 -3.056
H 1.294 -2.895 -0.120
H 1.091 -2.747 1.619
H 2.489 -0.834 0.520
H -0.403 0.090 0.848
H -0.729 2.377 1.328
H 0.009 4.738 1.304
H 3.885 3.500 -0.028
H 3.151 1.155 -0.013

Harmonic vibrations (cm^-1): 18, 23, 31, 61, 70, 79, 89, 103, 150, 158, 169, 197, 222, 271, 294, 308, 374, 388, 406, 407, 447, 462, 475, 517, 551, 553, 618, 649, 658, 702, 724, 765, 798, 845, 849, 863, 885, 927, 938, 948, 952, 957, 975, 989, 1010, 1014, 1021, 1027, 1038, 1061, 1082, 1128, 1139, 1151, 1192, 1196, 1224, 1230, 1258, 1291, 1294, 1307, 1318, 1324, 1328, 1328, 1352, 1359, 1384, 1412, 1442, 1456, 1465, 1479, 1495, 1546, 1603, 1656, 1691, 1698, 1708, 2278, 2999, 3012, 3036, 3065, 3089, 3134, 3140, 3146, 3150, 3155, 3167, 3182, 3193, 3209, 3210, 3234, 3235
Zero-point energy: 180.4 kcal/mol
Entropy at 298.15 K (vibrations below 60 cm^-1 counted as 60): 578.6 J/(mol K)
Rotational constants (GHz): 0.834, 0.171, 0.154